# Electron affinities of radicals (calculated, gas phase, 298.15 K, ±0.02 eV)

| radical | anion | electron affinity (eV) |
| --- | --- | --- |
| CC(C)N1CCO[C](S(C)(=O)=O)C1 | CC(C)N1CCO[C-](S(C)(=O)=O)C1 | 1.634 |
| CC(C)N1CCOC(C[O])C1 | CC(C)N1CCOC(C[O-])C1 | 2.013 |
| [CH2]S(=O)(=O)C1CN(C(C)C)CCO1 | [CH2-]S(=O)(=O)C1CN(C(C)C)CCO1 | 2.317 |
| CC(C)N1CCOC([O])C1 | CC(C)N1CCOC([O-])C1 | 2.382 |
| CC(C)N1CCOC(C([O])=O)C1 | CC(C)N1CCOC(C(=O)[O-])C1 | 3.554 |